# Conformers (computed, gas phase, atoms numbered as in the SMILES, hydrogens last, from a machine-learned potential, ±0.004 eV)

## Nc1[nH]cnc1C[C@H](Cl)c1cccc(COCc2conn2)c1Br

conformer: shape | relative energy (eV)
- 1: H25-N1-C2-N3 75°; N5-C6-C7-C8 88°; C6-C7-C8-Cl9 -173°; C7-C8-C10-C11 72°; C13-C14-C15-O16 -120° | 0.000
- 2: H25-N1-C2-N3 -162°; N5-C6-C7-C8 -112°; C6-C7-C8-Cl9 -178°; C7-C8-C10-C11 23°; C13-C14-C15-O16 -75° | 0.103
- 3: H25-N1-C2-N3 -150°; N5-C6-C7-C8 91°; C6-C7-C8-Cl9 81°; C7-C8-C10-C11 100°; C13-C14-C15-O16 -109° | 0.126
- 4: H25-N1-C2-N3 -110°; N5-C6-C7-C8 -85°; C6-C7-C8-Cl9 -171°; C7-C8-C10-C11 -116°; C13-C14-C15-O16 29° | 0.207
- 5: H25-N1-C2-N3 -145°; N5-C6-C7-C8 89°; C6-C7-C8-Cl9 69°; C7-C8-C10-C11 90°; C13-C14-C15-O16 116° | 0.233

## Sc1cc(Br)n[nH]1

conformer: shape; relative energy (eV)
- 1: H8-S1-C2-C3 92°; 0.000
- 2: H8-S1-C2-C3 -4°; 0.086

## O=C[C@H](CF)[N+](=O)[O-]

conformer: shape | relative energy (eV)
- 1: O1-C2-C3-C4 -45°; C2-C3-C4-F5 173°; C2-C3-N6-O7 -107° | 0.000
- 2: O1-C2-C3-C4 -45°; C2-C3-C4-F5 -64°; C2-C3-N6-O7 16° | 0.031
- 3: O1-C2-C3-C4 -3°; C2-C3-C4-F5 77°; C2-C3-N6-O7 108° | 0.066

## O=[N+]([O-])CCCc1ccc(Cl)cc1

- 1: O1-N2-C4-C5 64°; N2-C4-C5-C6 63°; C4-C5-C6-C7 65°; C5-C6-C7-C8 -99° | 0.000
- 2: O1-N2-C4-C5 -57°; N2-C4-C5-C6 -61°; C4-C5-C6-C7 -179°; C5-C6-C7-C8 89° | 0.041
- 3: O1-N2-C4-C5 -86°; N2-C4-C5-C6 -178°; C4-C5-C6-C7 -60°; C5-C6-C7-C8 -69° | 0.063
- 4: O1-N2-C4-C5 89°; N2-C4-C5-C6 -180°; C4-C5-C6-C7 180°; C5-C6-C7-C8 -89° | 0.077
- 5: O1-N2-C4-C5 43°; N2-C4-C5-C6 76°; C4-C5-C6-C7 -66°; C5-C6-C7-C8 -75° | 0.088

## CC(=O)N[C@H]1CCC[C@H](CN)C1

- 1: C1-C2-N4-C5 179°; C2-N4-C5-C6 163°; C8-C9-C10-N11 174°; C9-C10-N11-H27 60°; N4 on C5 axial; C10 on C9 equatorial | 0.000
- 2: C1-C2-N4-C5 -179°; C2-N4-C5-C6 77°; C8-C9-C10-N11 63°; C9-C10-N11-H27 58°; N4 on C5 axial; C10 on C9 equatorial | 0.010
- 3: C1-C2-N4-C5 177°; C2-N4-C5-C6 80°; C8-C9-C10-N11 -61°; C9-C10-N11-H27 -165°; N4 on C5 axial; C10 on C9 equatorial | 0.021
- 4: C1-C2-N4-C5 -175°; C2-N4-C5-C6 81°; C8-C9-C10-N11 63°; C9-C10-N11-H27 69°; N4 on C5 equatorial; C10 on C9 axial | 0.026
- 5: C1-C2-N4-C5 -15°; C2-N4-C5-C6 155°; C8-C9-C10-N11 -179°; C9-C10-N11-H27 179°; N4 on C5 equatorial; C10 on C9 axial | 0.096

## CC(=O)N[C@H]1CCC[C@@H](CN)C1

- 1: C1-C2-N4-C5 176°; C2-N4-C5-C6 160°; C8-C9-C10-N11 -175°; C9-C10-N11-H27 -59°; N4 on C5 equatorial; C10 on C9 equatorial | 0.000
- 2: C1-C2-N4-C5 177°; C2-N4-C5-C6 160°; C8-C9-C10-N11 -63°; C9-C10-N11-H27 -69°; N4 on C5 equatorial; C10 on C9 equatorial | 0.002
- 3: C1-C2-N4-C5 -177°; C2-N4-C5-C6 81°; C8-C9-C10-N11 -62°; C9-C10-N11-H27 -57°; N4 on C5 equatorial; C10 on C9 equatorial | 0.011
- 4: C1-C2-N4-C5 -174°; C2-N4-C5-C6 79°; C8-C9-C10-N11 -64°; C9-C10-N11-H27 172°; N4 on C5 equatorial; C10 on C9 equatorial | 0.014
- 5: C1-C2-N4-C5 177°; C2-N4-C5-C6 152°; C8-C9-C10-N11 61°; C9-C10-N11-H27 -78°; N4 on C5 equatorial; C10 on C9 equatorial | 0.022